Deprotonation enthalpies, computed (gas phase, 298.15 K, from a machine-learned potential, ±0.5 kcal/mol)

CC(=O)NC=COS(C)(=O)=O:

ion formed	atom	deprotonation enthalpy (kcal/mol)
CC(=O)[N-]C=COS(C)(=O)=O	N	343.2
[CH2-]S(=O)(=O)OC=CNC(C)=O	C	349.7
[CH2-]C(=O)NC=COS(C)(=O)=O	C	362.5

OCCc1n[nH]c(C=NO)n1:

ion formed	atom	deprotonation enthalpy (kcal/mol)
[O-]N=Cc1nc(CCO)n[nH]1	O	332.7
OCCc1n[n-]c(C=NO)n1	N	333.4
[O-]CCc1n[nH]c(C=NO)n1	O	375.7

CCNc1cccc(OC)c1:

ion formed	atom	deprotonation enthalpy (kcal/mol)
CC[N-]c1cccc(OC)c1	N	363.2

C#CCC1C=C1CCO:

ion formed	atom	deprotonation enthalpy (kcal/mol)
[C-]#CCC1C=C1CCO	C	370.4
C#CCC1C=C1CC[O-]	O	370.7